## Calculated reaction energies (isolated molecules, 298.15 K, ±0.03 eV)

reaction                                                                          heat of reaction (eV)
CC(CN)CC(F)(F)F + ClCl (chlorine) = NCC(CCl)CC(F)(F)F + Cl (hydrogen chloride)    -1.221
CC(CN)CC(F)(F)F + ClCl (chlorine) = CC(Cl)(CN)CC(F)(F)F + Cl (hydrogen chloride)  -1.353
CC(CN)CC(F)(F)F + C (methane) = CC(C)CC(F)(F)F + CN (methylamine)                 0.225